A relaxed molecule: calculated positions (Å); atoms in the order of the SMILES, hydrogens last

| atom | x (Å) | y (Å) | z (Å) |
| --- | --- | --- | --- |
| O1 | -1.959 | 2.236 | 0.849 |
| C2 | -1.073 | 1.878 | 1.588 |
| C3 | -1.313 | 1.257 | 2.934 |
| Br4 | -0.853 | -0.621 | 2.732 |
| C5 | 0.396 | 2.074 | 1.181 |
| O6 | 1.223 | 2.266 | 2.040 |
| C7 | 0.690 | 2.020 | -0.298 |
| C8 | 0.546 | 0.587 | -0.751 |
| C9 | 1.585 | -0.316 | -0.517 |
| C10 | 1.451 | -1.653 | -0.863 |
| C11 | 0.260 | -2.068 | -1.439 |
| N12 | 0.107 | -3.482 | -1.805 |
| O13 | 1.043 | -4.232 | -1.569 |
| O14 | -0.945 | -3.822 | -2.324 |
| C15 | -0.790 | -1.199 | -1.681 |
| C16 | -0.639 | 0.135 | -1.329 |
| H17 | -2.359 | 1.318 | 3.206 |
| H18 | -0.651 | 1.658 | 3.693 |
| H19 | -0.019 | 2.654 | -0.827 |
| H20 | 1.704 | 2.383 | -0.451 |
| H21 | 2.500 | 0.029 | -0.057 |
| H22 | 2.241 | -2.367 | -0.692 |
| H23 | -1.698 | -1.568 | -2.130 |
| H24 | -1.451 | 0.831 | -1.494 |

Bonds of each atom but hydrogen, with their lengths:
O1: C2 1.208
C2: O1 1.208, C3 1.502, C5 1.537
C3: C2 1.502, Br4 1.944, H17 1.083, H18 1.084
Br4: C3 1.944
C5: C2 1.537, O6 1.208, C7 1.509
O6: C5 1.208
C7: C5 1.509, C8 1.510, H19 1.088, H20 1.088
C8: C7 1.510, C9 1.396, C16 1.394
C9: C8 1.396, C10 1.388, H21 1.081
C10: C9 1.388, C11 1.387, H22 1.078
C11: C10 1.387, N12 1.469, C15 1.384
N12: C11 1.469, O13 1.222, O14 1.221
O13: N12 1.222
O14: N12 1.221
C15: C11 1.384, C16 1.388, H23 1.078
C16: C8 1.394, C15 1.388, H24 1.082

Double bonds: O1=C2, C5=O6, N12=O13
Aromatic bonds: C8:C9, C8:C16, C9:C10, C10:C11, C11:C15, C15:C16

SMILES: O=C(CBr)C(=O)Cc1ccc([N+](=O)[O-])cc1